Conformers, computed (isolated molecules, atoms numbered as in the SMILES, hydrogens last, from a machine-learned potential, ±0.4 kJ/mol)

NC[C@H](O)/C=C/C(=O)CCl

conformer	shape	energy above the lowest (kJ/mol)
1	H11-N1-C2-C3 77°; N1-C2-C3-O4 53°; C2-C3-O4-H16 -35°; C2-C3-C5-C6 118°; C5-C6-C7-O8 -1°; hydrogen bond O4-H···N1 2.14 Å	0.0
2	H11-N1-C2-C3 160°; N1-C2-C3-O4 -54°; C2-C3-O4-H16 38°; C2-C3-C5-C6 116°; C5-C6-C7-O8 -178°; hydrogen bond O4-H···N1 2.16 Å	3.3
3	H11-N1-C2-C3 159°; N1-C2-C3-O4 -52°; C2-C3-O4-H16 37°; C2-C3-C5-C6 -103°; C5-C6-C7-O8 -178°; hydrogen bond O4-H···N1 2.13 Å	9.1
4	H11-N1-C2-C3 79°; N1-C2-C3-O4 54°; C2-C3-O4-H16 -40°; C2-C3-C5-C6 -21°; C5-C6-C7-O8 175°; hydrogen bond O4-H···N1 2.16 Å	9.2
5	H11-N1-C2-C3 -157°; N1-C2-C3-O4 54°; C2-C3-O4-H16 -38°; C2-C3-C5-C6 -112°; C5-C6-C7-O8 -6°; hydrogen bond O4-H···N1 2.17 Å	9.4

NC[C@H](O)/C=C/C(=O)S

conformer	shape	energy above the lowest (kJ/mol)
1	H10-N1-C2-C3 -81°; N1-C2-C3-O4 -53°; C2-C3-O4-H15 38°; C2-C3-C5-C6 121°; C5-C6-C7-O8 5°; hydrogen bond O4-H···N1 2.15 Å	0.0
2	H10-N1-C2-C3 159°; N1-C2-C3-O4 -51°; C2-C3-O4-H15 36°; C2-C3-C5-C6 -105°; C5-C6-C7-O8 176°; hydrogen bond O4-H···N1 2.12 Å	1.1
3	H10-N1-C2-C3 -156°; N1-C2-C3-O4 53°; C2-C3-O4-H15 -38°; C2-C3-C5-C6 -114°; C5-C6-C7-O8 -4°; hydrogen bond O4-H···N1 2.17 Å	3.6
4	H10-N1-C2-C3 86°; N1-C2-C3-O4 54°; C2-C3-O4-H15 -38°; C2-C3-C5-C6 -111°; C5-C6-C7-O8 178°; hydrogen bond O4-H···N1 2.18 Å	4.2
5	H10-N1-C2-C3 -51°; N1-C2-C3-O4 59°; C2-C3-O4-H15 66°; C2-C3-C5-C6 119°; C5-C6-C7-O8 1°	6.8

18
NC[C@H](O)/C=C/C(=O)S conformer 1, 0.0 kJ/mol
N 2.593 -1.447 0.570
C 1.558 -0.959 -0.340
C 0.839 0.203 0.342
O 0.388 -0.197 1.613
C -0.300 0.686 -0.486
C -1.568 0.707 -0.070
C -2.624 1.208 -0.981
O -2.436 1.532 -2.129
S -4.273 1.340 -0.314
H 3.421 -0.870 0.519
H 2.870 -2.389 0.338
H 0.835 -1.759 -0.497
H 1.934 -0.640 -1.316
H 1.557 1.032 0.442
H 1.089 -0.768 1.953
H -0.072 1.041 -1.485
H -1.826 0.374 0.924
H -3.988 0.907 0.918

18
NC[C@H](O)/C=C/C(=O)S conformer 2, 1.1 kJ/mol
N 2.838 -0.366 -1.045
C 1.377 -0.365 -1.014
C 0.930 0.104 0.371
O 1.593 -0.651 1.360
C -0.540 -0.091 0.537
C -1.431 0.902 0.493
C -2.892 0.723 0.599
O -3.656 1.657 0.625
S -3.470 -0.972 0.676
H 3.188 -0.966 -1.777
H 3.197 0.563 -1.220
H 1.033 -1.390 -1.155
H 0.910 0.261 -1.780
H 1.170 1.170 0.477
H 2.476 -0.807 0.998
H -0.854 -1.120 0.676
H -1.123 1.935 0.388
H -4.745 -0.587 0.791

18
NC[C@H](O)/C=C/C(=O)S conformer 3, 3.6 kJ/mol
N 1.346 -0.263 -2.209
C 1.722 0.437 -0.981
C 1.209 -0.362 0.217
O 1.664 -1.697 0.123
C -0.287 -0.325 0.293
C -0.973 0.274 1.269
C -2.454 0.277 1.256
O -3.137 -0.170 0.369
S -3.141 1.027 2.725
H 1.961 -0.016 -2.970
H 0.407 -0.022 -2.497
H 1.357 1.466 -0.925
H 2.810 0.455 -0.923
H 1.628 0.059 1.132
H 1.611 -1.912 -0.818
H -0.841 -0.822 -0.497
H -0.475 0.757 2.101
H -4.407 0.839 2.335

18
NC[C@H](O)/C=C/C(=O)S conformer 4, 4.2 kJ/mol
N 0.068 1.541 1.931
C 1.211 1.070 1.149
C 0.799 0.980 -0.320
O 0.270 2.221 -0.738
C -0.203 -0.116 -0.540
C 0.063 -1.240 -1.209
C -0.895 -2.342 -1.421
O -0.617 -3.325 -2.063
S -2.504 -2.138 -0.655
H -0.532 0.774 2.202
H 0.372 1.992 2.781
H 1.613 0.110 1.483
H 2.001 1.816 1.221
H 1.683 0.781 -0.927
H -0.234 2.545 0.020
H -1.192 0.055 -0.124
H 1.033 -1.413 -1.659
H -2.937 -3.310 -1.131

NC[C@H](O)/C=C\C(=O)S

conformer	shape	energy above the lowest (kJ/mol)
1	H10-N1-C2-C3 162°; N1-C2-C3-O4 -55°; C2-C3-O4-H15 39°; C2-C3-C5-C6 -82°; C5-C6-C7-O8 10°; hydrogen bond O4-H···N1 2.16 Å	0.0
2	H10-N1-C2-C3 -178°; N1-C2-C3-O4 62°; C2-C3-O4-H15 169°; C2-C3-C5-C6 -171°; C5-C6-C7-O8 -15°; hydrogen bond O4-H···O8 1.97 Å	3.7
3	H10-N1-C2-C3 84°; N1-C2-C3-O4 53°; C2-C3-O4-H15 -36°; C2-C3-C5-C6 -84°; C5-C6-C7-O8 11°; hydrogen bond O4-H···N1 2.15 Å	5.2
4	H10-N1-C2-C3 176°; N1-C2-C3-O4 -64°; C2-C3-O4-H15 166°; C2-C3-C5-C6 -171°; C5-C6-C7-O8 -15°; hydrogen bond O4-H···O8 1.99 Å	7.0

18
NC[C@H](O)/C=C\C(=O)S conformer 1, 0.0 kJ/mol
N 2.565 0.167 -0.782
C 1.133 0.453 -0.859
C 0.389 -0.809 -0.425
O 0.814 -1.903 -1.214
C -1.084 -0.664 -0.622
C -1.962 -0.066 0.196
C -1.600 0.534 1.493
O -0.475 0.714 1.897
S -3.044 0.981 2.448
H 3.099 0.830 -1.325
H 2.884 0.241 0.175
H 0.810 1.294 -0.244
H 0.882 0.660 -1.900
H 0.609 -0.987 0.632
H 1.766 -1.772 -1.318
H -1.451 -1.098 -1.545
H -3.010 -0.037 -0.073
H -2.324 1.462 3.468

18
NC[C@H](O)/C=C\C(=O)S conformer 2, 3.7 kJ/mol
N -0.176 -2.381 1.386
C -1.005 -1.850 0.311
C -0.330 -0.632 -0.287
O 0.909 -1.078 -0.815
C -0.141 0.445 0.756
C 0.267 1.701 0.527
C 0.623 2.216 -0.806
O 0.838 1.536 -1.789
S 0.717 3.993 -0.846
H -0.593 -3.211 1.781
H 0.723 -2.646 1.004
H -1.970 -1.551 0.725
H -1.190 -2.559 -0.501
H -0.957 -0.238 -1.093
H 1.247 -0.340 -1.337
H -0.360 0.159 1.777
H 0.340 2.405 1.346
H 1.058 4.033 -2.139

18
NC[C@H](O)/C=C\C(=O)S conformer 3, 5.2 kJ/mol
N 0.608 -2.127 -1.138
C -0.207 -0.917 -1.279
C 0.636 0.287 -0.858
O 1.857 0.281 -1.569
C 0.914 0.274 0.623
C 0.130 0.735 1.608
C -1.185 1.362 1.379
O -1.788 1.361 0.332
S -1.814 2.156 2.853
H 0.582 -2.470 -0.187
H 0.259 -2.867 -1.727
H -1.139 -0.932 -0.712
H -0.447 -0.794 -2.334
H 0.101 1.197 -1.122
H 2.086 -0.654 -1.658
H 1.877 -0.142 0.896
H 0.472 0.690 2.634
H -2.942 2.559 2.258

18
NC[C@H](O)/C=C\C(=O)S conformer 4, 7.0 kJ/mol
N 1.045 -2.034 1.977
C 1.218 -1.561 0.614
C 0.213 -0.467 0.333
O -1.073 -1.062 0.421
C 0.453 0.136 -1.029
C -0.144 1.227 -1.530
C -1.157 2.012 -0.800
O -1.751 1.645 0.191
S -1.438 3.607 -1.538
H 1.666 -2.806 2.171
H 0.097 -2.371 2.088
H 1.089 -2.338 -0.152
H 2.223 -1.149 0.505
H 0.314 0.308 1.098
H -1.696 -0.327 0.465
H 1.182 -0.362 -1.659
H 0.122 1.586 -2.516
H -2.364 3.956 -0.639

NC[C@H](O)/C=C/C(=O)c1ccncc1

conformer	shape	energy above the lowest (kJ/mol)
1	H15-N1-C2-C3 160°; N1-C2-C3-O4 -53°; C2-C3-O4-H20 38°; C2-C3-C5-C6 119°; C5-C6-C7-O8 -5°; hydrogen bond O4-H···N1 2.15 Å	0.0
2	H15-N1-C2-C3 84°; N1-C2-C3-O4 54°; C2-C3-O4-H20 -39°; C2-C3-C5-C6 -113°; C5-C6-C7-O8 1°; hydrogen bond O4-H···N1 2.18 Å	10.0
3	H15-N1-C2-C3 -56°; N1-C2-C3-O4 59°; C2-C3-O4-H20 173°; C2-C3-C5-C6 108°; C5-C6-C7-O8 6°	11.3
4	H15-N1-C2-C3 162°; N1-C2-C3-O4 -53°; C2-C3-O4-H20 38°; C2-C3-C5-C6 -14°; C5-C6-C7-O8 14°; hydrogen bond O4-H···N1 2.15 Å	12.8
5	H15-N1-C2-C3 -67°; N1-C2-C3-O4 -58°; C2-C3-O4-H20 -62°; C2-C3-C5-C6 129°; C5-C6-C7-O8 11°	14.0

NC[C@H](O)/C=C\C=O

conformer	shape	energy above the lowest (kJ/mol)
1	H9-N1-C2-C3 161°; N1-C2-C3-O4 -55°; C2-C3-O4-H14 40°; C2-C3-C5-C6 -84°; C5-C6-C7-O8 14°; hydrogen bond O4-H···N1 2.16 Å	0.0
2	H9-N1-C2-C3 -178°; N1-C2-C3-O4 62°; C2-C3-O4-H14 168°; C2-C3-C5-C6 -172°; C5-C6-C7-O8 -16°; hydrogen bond O4-H···O8 1.95 Å	3.2
3	H9-N1-C2-C3 158°; N1-C2-C3-O4 -53°; C2-C3-O4-H14 38°; C2-C3-C5-C6 118°; C5-C6-C7-O8 -177°; hydrogen bond O4-H···N1 2.13 Å	5.4
4	H9-N1-C2-C3 84°; N1-C2-C3-O4 53°; C2-C3-O4-H14 -36°; C2-C3-C5-C6 -85°; C5-C6-C7-O8 13°; hydrogen bond O4-H···N1 2.15 Å	5.5
5	H9-N1-C2-C3 51°; N1-C2-C3-O4 -60°; C2-C3-O4-H14 167°; C2-C3-C5-C6 -172°; C5-C6-C7-O8 -16°; hydrogen bond O4-H···O8 1.98 Å	6.5

17
NC[C@H](O)/C=C\C=O conformer 1, 0.0 kJ/mol
N -0.006 2.474 0.141
C -0.402 1.115 0.511
C -0.169 0.221 -0.706
O -0.857 0.754 -1.822
C -0.695 -1.156 -0.475
C -0.064 -2.167 0.143
C 1.307 -2.098 0.668
O 1.940 -1.074 0.834
H -0.411 3.154 0.767
H 0.999 2.574 0.201
H -1.469 1.120 0.735
H 0.139 0.708 1.367
H 0.908 0.182 -0.897
H -0.733 1.710 -1.748
H -1.693 -1.320 -0.863
H -0.557 -3.127 0.230
H 1.765 -3.071 0.913

17
NC[C@H](O)/C=C\C=O conformer 2, 3.2 kJ/mol
N -0.421 -2.390 0.390
C 0.216 -1.688 -0.717
C 0.448 -0.244 -0.326
O 1.321 -0.260 0.792
C -0.856 0.448 -0.007
C -1.006 1.761 0.233
C 0.085 2.741 0.229
O 1.272 2.471 0.278
H -0.559 -3.364 0.163
H 0.190 -2.351 1.196
H -0.448 -1.716 -1.582
H 1.180 -2.111 -1.017
H 0.928 0.278 -1.161
H 1.603 0.656 0.908
H -1.734 -0.185 0.025
H -1.996 2.161 0.415
H -0.225 3.796 0.180

17
NC[C@H](O)/C=C\C=O conformer 3, 5.4 kJ/mol
N -1.007 0.363 -2.385
C -0.708 0.899 -1.058
C 0.458 0.096 -0.479
O 0.151 -1.275 -0.542
C 0.769 0.559 0.905
C 0.731 -0.092 2.077
C 0.385 -1.504 2.331
O 0.344 -1.932 3.468
H -1.951 0.585 -2.665
H -0.388 0.753 -3.082
H -1.575 0.739 -0.419
H -0.469 1.966 -1.052
H 1.347 0.305 -1.095
H -0.308 -1.379 -1.388
H 1.063 1.604 0.936
H 0.984 0.455 2.977
H 0.172 -2.142 1.470

17
NC[C@H](O)/C=C\C=O conformer 4, 5.5 kJ/mol
N -1.216 1.411 -1.228
C -0.160 0.399 -1.330
C -0.473 -0.730 -0.347
O -1.789 -1.197 -0.569
C -0.329 -0.275 1.080
C 0.799 -0.231 1.807
C 2.119 -0.649 1.315
O 2.391 -0.861 0.150
H -1.027 2.054 -0.471
H -1.271 1.959 -2.073
H 0.846 0.778 -1.148
H -0.193 -0.023 -2.333
H 0.211 -1.554 -0.538
H -2.294 -0.407 -0.806
H -1.259 0.019 1.556
H 0.754 0.082 2.843
H 2.892 -0.775 2.091

Nc1ccc(C(=O)/C=C/[C@H](N)O)cc1

conformer	shape	energy above the lowest (kJ/mol)
1	H15-N1-C2-C3 -26°; C4-C5-C6-O7 8°; C5-C6-C8-C9 -168°; C8-C9-C10-N11 116°; C9-C10-N11-H22 80°	0.0
2	H15-N1-C2-C3 -24°; C4-C5-C6-O7 169°; C5-C6-C8-C9 172°; C8-C9-C10-N11 124°; C9-C10-N11-H22 153°	3.1
3	H15-N1-C2-C3 24°; C4-C5-C6-O7 -176°; C5-C6-C8-C9 -176°; C8-C9-C10-N11 -14°; C9-C10-N11-H22 176°	3.2
4	H15-N1-C2-C3 25°; C4-C5-C6-O7 -22°; C5-C6-C8-C9 -35°; C8-C9-C10-N11 132°; C9-C10-N11-H22 -57°	4.0
5	H15-N1-C2-C3 25°; C4-C5-C6-O7 -22°; C5-C6-C8-C9 -34°; C8-C9-C10-N11 -129°; C9-C10-N11-H22 -64°	4.8